# Isomers (computed, gas phase, 298.15 K)

## C10H14N6O3 (±0.3 kcal/mol)

isomer: enthalpy above the lowest of these (kcal/mol)
COC(=O)[C@H]1CCC[C@H]2OC[C@@]21/N=N/c1nn[nH]n1: 11.1
COC(=O)[C@H]1CCC[C@H]2OC[C@]21/N=N/c1nn[nH]n1: 0.0

## C13H13NO4 (±0.8 kcal/mol)

C=C/C=C(\CCO)C(=O)c1ccc([N+](=O)[O-])cc1: 118.6
O=C(CC(=O)C1CCC1)c1ccc([N+](=O)[O-])cc1: 112.5
O=C(CCC(=O)C1CC1)c1ccc([N+](=O)[O-])cc1: 109.4
C=CCC(=O)CCC(=O)c1ccc([N+](=O)[O-])cc1: 106.4
C=C(C)C(=O)CCC(=O)c1ccc([N+](=O)[O-])cc1: 102.2
C#C[C@H]1O[C@]1(O)CNc1cccc(C(=O)OC)c1: 91.9
COC(=O)c1cccc(C)c1OCc1ncco1: 48.7
COc1ccc([C@H]2C(=O)NC(=O)[C@@H]2[C@H]2CO2)cc1: 46.8
COC(=O)[C@H](O)c1cc(OC)cc2ncccc12: 36.2
COC(=O)[C@H]1C(=O)NC(=O)[C@@H]1c1ccc(C)cc1: 2.5
COC(=O)[C@H]1C(=O)NC(=O)[C@@H]1Cc1ccccc1: 2.3
CC(=O)O[C@H]1C(=O)NC(=O)[C@@H]1Cc1ccccc1: 0.0

## C16H22N2O (±0.3 kcal/mol)

O=C(Nc1ccccn1)[C@H]1CCC[C@@H]2CCCC[C@@H]21: 4.4
O=C(Nc1ccccn1)[C@H]1CCC[C@H]2CCCC[C@H]21: 3.7
O=C(Nc1ccccn1)[C@H]1CCC[C@@H]2CCCC[C@H]21: 2.2
O=C(Nc1ccccn1)[C@H]1CCC[C@H]2CCCC[C@@H]21: 0.0